Molecules relaxed and distorted, computed positions (Å). Atoms in the order of the SMILES, hydrogens last

## C[S@](=O)[C@@H]1CC[C@@H]1[N+](=O)[O-]

2.963 eV higher:
atom x y z
C1 1.881 1.602 0.933
S2 0.304 1.556 -0.129
O3 -0.808 1.686 0.890
C4 0.400 -0.092 -0.687
C5 -0.782 -0.222 -1.825
C6 -1.618 -0.908 -0.738
C7 -0.300 -1.093 0.045
N8 -0.384 -1.067 1.612
O9 -1.409 -1.201 2.138
O10 0.727 -0.958 2.081
H11 2.669 1.636 0.162
H12 1.849 2.483 1.263
H13 1.919 0.932 1.523
H14 1.377 -0.336 -1.290
H15 -0.581 -0.827 -2.555
H16 -1.231 0.639 -2.233
H17 -2.166 -0.216 -0.230
H18 -2.195 -1.886 -0.858
H19 0.106 -2.082 -0.078

Relaxed:
atom x y z
C1 1.840 1.683 0.813
S2 0.302 1.659 -0.110
O3 -0.818 1.679 0.862
C4 0.377 -0.026 -0.776
C5 -0.792 -0.222 -1.779
C6 -1.603 -0.938 -0.673
C7 -0.287 -1.143 0.065
N8 -0.299 -1.081 1.556
O9 -1.361 -1.239 2.120
O10 0.788 -0.949 2.103
H11 2.665 1.591 0.108
H12 1.875 2.658 1.292
H13 1.854 0.888 1.552
H14 1.389 -0.206 -1.132
H15 -0.508 -0.885 -2.594
H16 -1.221 0.690 -2.188
H17 -2.228 -0.238 -0.126
H18 -2.163 -1.827 -0.939
H19 0.187 -2.097 -0.156

## C=CCCN=O

0.167 eV higher:
atom x y z
C1 1.322 1.383 -1.130
C2 1.063 0.619 -0.071
C3 0.122 -0.546 -0.081
C4 -1.068 -0.278 0.817
N5 -2.056 -1.382 0.940
O6 -1.769 -2.371 0.310
H7 2.069 2.303 -1.062
H8 0.863 1.183 -2.090
H9 1.541 0.847 0.876
H10 -0.218 -0.745 -1.097
H11 0.631 -1.448 0.264
H12 -0.776 -0.062 1.848
H13 -1.654 0.580 0.483

Relaxed:
atom x y z
C1 1.322 1.383 -1.130
C2 1.063 0.619 -0.071
C3 0.122 -0.546 -0.081
C4 -1.068 -0.278 0.817
N5 -2.056 -1.382 0.940
O6 -1.769 -2.371 0.310
H7 2.001 2.220 -1.068
H8 0.863 1.183 -2.090
H9 1.541 0.847 0.876
H10 -0.218 -0.745 -1.097
H11 0.631 -1.448 0.264
H12 -0.776 -0.062 1.848
H13 -1.654 0.580 0.483

## COC[C@H]1N[C@@H]1C1CC1

Relaxed:
atom x y z
C1 -2.970 1.774 -1.221
O2 -1.901 1.152 -0.547
C3 -0.722 1.169 -1.318
C4 0.385 0.503 -0.553
N5 0.486 0.703 0.898
C6 0.125 -0.625 0.363
C7 1.125 -1.711 0.572
C8 2.552 -1.358 0.869
C9 1.680 -1.939 1.948
H10 -2.735 2.817 -1.451
H11 -3.834 1.737 -0.565
H12 -3.202 1.252 -2.154
H13 -0.883 0.646 -2.268
H14 -0.445 2.206 -1.549
H15 1.343 0.521 -1.059
H16 -0.370 1.154 1.207
H17 -0.914 -0.908 0.479
H18 0.961 -2.592 -0.035
H19 2.781 -0.306 0.953
H20 3.324 -1.981 0.447
H21 1.350 -1.260 2.719
H22 1.863 -2.954 2.266

2.389 eV higher:
atom x y z
C1 -2.970 1.774 -1.221
O2 -1.901 1.152 -0.547
C3 -0.722 1.169 -1.318
C4 0.385 0.503 -0.553
N5 0.486 0.703 0.898
C6 0.125 -0.625 0.363
C7 1.125 -1.711 0.572
C8 2.552 -1.358 0.869
C9 1.626 -1.635 1.853
H10 -2.735 2.817 -1.451
H11 -3.834 1.737 -0.565
H12 -3.202 1.252 -2.154
H13 -0.883 0.646 -2.268
H14 -0.445 2.206 -1.549
H15 1.343 0.521 -1.059
H16 -0.370 1.154 1.207
H17 -0.914 -0.908 0.479
H18 0.961 -2.592 -0.035
H19 2.781 -0.306 0.953
H20 3.324 -1.981 0.447
H21 1.350 -1.260 2.719
H22 1.863 -2.954 2.266

## CN(C)C(=N)CP(C)C

4.580 eV higher:
atom x y z
C1 -1.022 2.858 0.156
N2 -0.656 1.525 0.539
C3 -0.644 1.176 2.072
C4 -0.875 0.623 -0.303
N5 -1.326 0.905 -1.406
C6 -0.632 -1.025 0.047
P7 1.230 -1.221 0.292
C8 1.367 -2.861 0.121
C9 1.802 -0.590 -1.390
H10 -0.819 2.989 -0.811
H11 -2.064 3.120 0.519
H12 -0.745 3.563 0.914
H13 -0.067 1.897 2.423
H14 -0.018 0.315 2.013
H15 -1.608 1.128 2.504
H16 -1.596 0.073 -2.006
H17 -0.938 -1.334 1.087
H18 -1.012 -1.670 -0.763
H19 0.919 -3.256 1.102
H20 2.604 -3.299 0.059
H21 0.769 -3.386 -0.672
H22 2.980 -0.778 -1.787
H23 1.063 -1.267 -1.989
H24 1.576 0.308 -1.770

Relaxed:
atom x y z
C1 -1.143 2.841 0.187
N2 -0.664 1.518 0.538
C3 -0.642 1.238 1.961
C4 -0.939 0.513 -0.361
N5 -1.444 0.813 -1.505
C6 -0.530 -0.886 0.031
P7 1.313 -1.055 0.196
C8 1.398 -2.891 0.172
C9 1.776 -0.709 -1.544
H10 -0.889 3.056 -0.845
H11 -2.231 2.920 0.287
H12 -0.669 3.565 0.847
H13 -0.220 2.100 2.473
H14 -0.006 0.386 2.179
H15 -1.645 1.058 2.366
H16 -1.512 -0.022 -2.076
H17 -0.979 -1.181 0.981
H18 -0.890 -1.574 -0.735
H19 0.992 -3.287 1.103
H20 2.439 -3.202 0.104
H21 0.845 -3.315 -0.667
H22 2.845 -0.874 -1.669
H23 1.233 -1.344 -2.246
H24 1.563 0.334 -1.776

## C=C(C)CC(=O)SCC(C)(C)C

Relaxed:
atom x y z
C1 -0.005 -1.915 -2.982
C2 -0.847 -2.177 -1.980
C3 -0.698 -3.365 -1.079
C4 -2.004 -1.253 -1.686
C5 -1.708 -0.457 -0.430
O6 -1.835 -0.903 0.684
S7 -1.103 1.170 -0.786
C8 -0.670 1.731 0.875
C9 0.814 1.594 1.244
C10 1.256 0.135 1.192
C11 1.675 2.431 0.304
C12 0.963 2.118 2.673
H13 -0.133 -1.047 -3.613
H14 0.833 -2.567 -3.190
H15 -0.628 -3.051 -0.037
H16 0.189 -3.941 -1.336
H17 -1.572 -4.013 -1.156
H18 -2.912 -1.827 -1.495
H19 -2.171 -0.576 -2.523
H20 -0.974 2.776 0.928
H21 -1.290 1.147 1.557
H22 0.643 -0.483 1.847
H23 1.180 -0.264 0.179
H24 2.296 0.051 1.508
H25 1.582 2.086 -0.726
H26 2.725 2.361 0.590
H27 1.385 3.483 0.339
H28 0.364 1.529 3.368
H29 2.005 2.062 2.989
H30 0.644 3.160 2.743

0.532 eV higher:
atom x y z
C1 -0.019 -1.849 -2.977
C2 -0.857 -2.161 -1.973
C3 -0.735 -3.362 -1.047
C4 -2.005 -1.284 -1.713
C5 -1.685 -0.448 -0.438
O6 -1.816 -0.876 0.682
S7 -1.147 1.179 -0.801
C8 -0.699 1.743 0.900
C9 0.833 1.617 1.265
C10 1.282 0.103 1.204
C11 1.676 2.449 0.309
C12 0.986 2.154 2.657
H13 -0.145 -1.056 -3.619
H14 0.826 -2.574 -3.161
H15 -0.593 -3.037 -0.055
H16 0.186 -3.947 -1.366
H17 -1.585 -3.961 -1.181
H18 -2.940 -1.790 -1.521
H19 -2.199 -0.590 -2.507
H20 -0.994 2.788 0.933
H21 -1.294 1.157 1.541
H22 0.640 -0.481 1.862
H23 1.215 -0.269 0.213
H24 2.313 0.051 1.534
H25 1.580 2.095 -0.736
H26 2.722 2.402 0.620
H27 1.362 3.500 0.354
H28 0.346 1.561 3.399
H29 2.008 2.080 2.984
H30 0.636 3.172 2.757

## C=CC[C@H](C=C)C[C@H](C=C)CCO

0.345 eV higher:
atom x y z
C1 -1.388 0.580 -4.445
C2 -0.354 0.893 -3.635
C3 0.183 -0.111 -2.673
C4 -0.046 0.303 -1.172
C5 0.588 1.652 -0.902
C6 1.757 1.902 -0.308
C7 0.468 -0.829 -0.290
C8 0.234 -0.633 1.201
C9 0.800 -1.780 1.959
C10 1.753 -1.659 2.872
C11 -1.264 -0.510 1.562
C12 -1.529 -0.190 3.007
O13 -0.908 1.009 3.436
H14 -1.866 -0.368 -4.501
H15 -1.785 1.358 -5.190
H16 0.090 1.882 -3.718
H17 -0.288 -1.061 -2.801
H18 1.276 -0.210 -2.806
H19 -1.112 0.427 -1.061
H20 0.053 2.502 -1.298
H21 2.328 1.100 0.124
H22 2.163 2.918 -0.186
H23 0.009 -1.766 -0.606
H24 1.551 -0.935 -0.436
H25 0.745 0.278 1.552
H26 0.491 -2.785 1.722
H27 2.166 -0.671 3.178
H28 2.156 -2.558 3.395
H29 -1.806 -1.400 1.276
H30 -1.713 0.259 0.966
H31 -2.583 -0.174 3.209
H32 -1.044 -0.984 3.647
H33 -1.283 1.737 2.879

Relaxed:
atom x y z
C1 -1.386 0.603 -4.465
C2 -0.373 0.876 -3.646
C3 0.195 -0.097 -2.661
C4 -0.025 0.309 -1.188
C5 0.592 1.657 -0.925
C6 1.753 1.888 -0.312
C7 0.484 -0.808 -0.278
C8 0.240 -0.632 1.226
C9 0.843 -1.795 1.956
C10 1.776 -1.695 2.900
C11 -1.251 -0.506 1.556
C12 -1.517 -0.204 3.020
O13 -0.915 1.012 3.443
H14 -1.855 -0.373 -4.470
H15 -1.768 1.341 -5.156
H16 0.077 1.863 -3.677
H17 -0.259 -1.076 -2.824
H18 1.272 -0.202 -2.822
H19 -1.106 0.409 -1.059
H20 0.042 2.507 -1.316
H21 2.356 1.092 0.102
H22 2.132 2.894 -0.209
H23 0.010 -1.742 -0.598
H24 1.556 -0.946 -0.445
H25 0.733 0.277 1.571
H26 0.474 -2.779 1.675
H27 2.154 -0.729 3.209
H28 2.182 -2.570 3.391
H29 -1.770 -1.431 1.285
H30 -1.696 0.290 0.952
H31 -2.595 -0.184 3.206
H32 -1.081 -0.974 3.653
H33 -1.273 1.724 2.908